# Calculated reaction energies (isolated molecules, 298.15 K, ±3 kJ/mol)

{"reaction": "COCCN(C=O)CNC(=O)CCl + Cl = COCCN(C=O)CNC(C)=O + ClCl", "delta_h_kj_per_mol": 110.8, "gibbs_energy_of_reaction_kj_per_mol": 107.3}
{"reaction": "CCN(C=O)CNC(C)=O + COC = COCCN(C=O)CNC(C)=O + C", "delta_h_kj_per_mol": -28.8, "gibbs_energy_of_reaction_kj_per_mol": -17.8}
{"reaction": "COCCNCNC(C)=O + O=CO = COCCN(C=O)CNC(C)=O + O", "delta_h_kj_per_mol": -44.2, "gibbs_energy_of_reaction_kj_per_mol": -33.4}
{"reaction": "CC(=O)O + COCCN(C=O)CN = COCCN(C=O)CNC(C)=O + O", "delta_h_kj_per_mol": -27.5, "gibbs_energy_of_reaction_kj_per_mol": -17.8}
{"reaction": "COCCN(CNC(C)=O)C(=O)O + O = COCCN(C=O)CNC(C)=O + OO", "delta_h_kj_per_mol": 337.4, "gibbs_energy_of_reaction_kj_per_mol": 332.3}
{"reaction": "COC(Cl)CN(C=O)CNC(C)=O + Cl = COCCN(C=O)CNC(C)=O + ClCl", "delta_h_kj_per_mol": 144.6, "gibbs_energy_of_reaction_kj_per_mol": 142.7}
{"reaction": "COCCN(C=O)Cc1ccc(C)c(Cl)c1 + Cl = COCCN(C=O)Cc1ccc(C)cc1 + ClCl", "delta_h_kj_per_mol": 127.5, "gibbs_energy_of_reaction_kj_per_mol": 120.0}
{"reaction": "COCCNCc1ccc(C)cc1 + O=CO = COCCN(C=O)Cc1ccc(C)cc1 + O", "delta_h_kj_per_mol": -38.0, "gibbs_energy_of_reaction_kj_per_mol": -31.6}
{"reaction": "COCCN(C=O)Cc1ccc(CCl)cc1 + Cl = COCCN(C=O)Cc1ccc(C)cc1 + ClCl", "delta_h_kj_per_mol": 117.0, "gibbs_energy_of_reaction_kj_per_mol": 109.6}
{"reaction": "COCC(Cl)N(C=O)Cc1ccc(C)cc1 + Cl = COCCN(C=O)Cc1ccc(C)cc1 + ClCl", "delta_h_kj_per_mol": 121.6, "gibbs_energy_of_reaction_kj_per_mol": 118.3}
{"reaction": "COCCN(C=O)Cc1ccc(C)cc1Cl + Cl = COCCN(C=O)Cc1ccc(C)cc1 + ClCl", "delta_h_kj_per_mol": 118.8, "gibbs_energy_of_reaction_kj_per_mol": 114.0}
{"reaction": "CCOC + Cc1ccc(CN(C)C=O)cc1 = COCCN(C=O)Cc1ccc(C)cc1 + C", "delta_h_kj_per_mol": -19.3, "gibbs_energy_of_reaction_kj_per_mol": -7.5}
{"reaction": "COCCN(Cc1ccc(C)cc1)C(=O)O + O = COCCN(C=O)Cc1ccc(C)cc1 + OO", "delta_h_kj_per_mol": 342.5, "gibbs_energy_of_reaction_kj_per_mol": 336.4}
{"reaction": "COCCN(C=O)Cc1ccc(C)c([N+](=O)[O-])c1 + O = COCCN(C=O)Cc1ccc(C)cc1 + O[N+](=O)[O-]", "delta_h_kj_per_mol": 117.9, "gibbs_energy_of_reaction_kj_per_mol": 107.2}
{"reaction": "CN(C=O)COCCl + Cl = COCN(C)C=O + ClCl", "delta_h_kj_per_mol": 128.2, "gibbs_energy_of_reaction_kj_per_mol": 123.7}
{"reaction": "CNCOC + O=CO = COCN(C)C=O + O", "delta_h_kj_per_mol": -34.9, "gibbs_energy_of_reaction_kj_per_mol": -32.1}
{"reaction": "COCN(C)C(=O)O + O = COCN(C)C=O + OO", "delta_h_kj_per_mol": 342.7, "gibbs_energy_of_reaction_kj_per_mol": 337.6}
{"reaction": "COC(Cl)N(C)C=O + Cl = COCN(C)C=O + ClCl", "delta_h_kj_per_mol": 132.2, "gibbs_energy_of_reaction_kj_per_mol": 127.8}